**Conformers (computed, isolated molecules, atoms numbered as in the SMILES, hydrogens last, machine-learned potential, ±0.1 kcal/mol)**

**CCc1cnnc(NC(=O)N(C#N)c2cccnc2C(=O)OC)n1**

| conformer | shape | energy above the lowest (kcal/mol) |
| --- | --- | --- |
| 1 | C1-C2-C3-C4 -109°; N6-C7-N8-C9 -158°; C7-N8-C9-O10 2°; N8-C9-N11-C12 10°; C9-N11-C14-C15 -129° | 0.00 |
| 2 | C1-C2-C3-C4 -117°; N6-C7-N8-C9 -174°; C7-N8-C9-O10 3°; N8-C9-N11-C12 -6°; C9-N11-C14-C15 129° | 0.02 |
| 3 | C1-C2-C3-C4 -118°; N6-C7-N8-C9 152°; C7-N8-C9-O10 -1°; N8-C9-N11-C12 5°; C9-N11-C14-C15 95° | 0.44 |
| 4 | C1-C2-C3-C4 -99°; N6-C7-N8-C9 19°; C7-N8-C9-O10 3°; N8-C9-N11-C12 9°; C9-N11-C14-C15 -129° | 0.91 |
| 5 | C1-C2-C3-C4 168°; N6-C7-N8-C9 5°; C7-N8-C9-O10 -134°; N8-C9-N11-C12 15°; C9-N11-C14-C15 119° | 2.04 |

**CCc1cnnc(S(=O)(=O)NC)c1N[C@@H](S)c1n[nH]cc1O**

| conformer | shape | energy above the lowest (kcal/mol) |
| --- | --- | --- |
| 1 | C1-C2-C3-C4 112°; N6-C7-S8-O9 145°; C7-S8-N11-C12 63°; C7-C13-N14-C15 138°; C13-N14-C15-S16 -163°; hydrogen bond N14-H···O9 2.01 Å; hydrogen bond O22-H···O9 1.90 Å | 0.00 |
| 2 | C1-C2-C3-C4 102°; N6-C7-S8-O9 92°; C7-S8-N11-C12 -67°; C7-C13-N14-C15 55°; C13-N14-C15-S16 65°; hydrogen bond O22-H···O10 1.87 Å | 0.76 |
| 3 | C1-C2-C3-C4 103°; N6-C7-S8-O9 -126°; C7-S8-N11-C12 76°; C7-C13-N14-C15 38°; C13-N14-C15-S16 58° | 1.63 |
| 4 | C1-C2-C3-C4 100°; N6-C7-S8-O9 -20°; C7-S8-N11-C12 -65°; C7-C13-N14-C15 136°; C13-N14-C15-S16 116°; hydrogen bond N11-H···N18 2.00 Å; hydrogen bond N14-H···O10 1.91 Å | 3.66 |
| 5 | C1-C2-C3-C4 30°; N6-C7-S8-O9 69°; C7-S8-N11-C12 -62°; C7-C13-N14-C15 120°; C13-N14-C15-S16 169°; hydrogen bond N14-H···O10 1.95 Å | 4.07 |

**CCc1cnnc([N+](=O)[O-])c1[C@@H](OC(F)(F)F)Sc1scnc1Cl**

| conformer | shape | energy above the lowest (kcal/mol) |
| --- | --- | --- |
| 1 | C1-C2-C3-C4 -79°; N6-C7-N8-O9 118°; C7-C11-C12-O13 142°; C11-C12-O13-C14 -104°; C12-O13-C14-F15 179° | 0.00 |
| 2 | C1-C2-C3-C4 94°; N6-C7-N8-O9 94°; C7-C11-C12-O13 -21°; C11-C12-O13-C14 -110°; C12-O13-C14-F15 57° | 0.55 |
| 3 | C1-C2-C3-C4 15°; N6-C7-N8-O9 126°; C7-C11-C12-O13 140°; C11-C12-O13-C14 -133°; C12-O13-C14-F15 -177° | 0.73 |
| 4 | C1-C2-C3-C4 -5°; N6-C7-N8-O9 110°; C7-C11-C12-O13 -30°; C11-C12-O13-C14 -101°; C12-O13-C14-F15 -64° | 0.87 |
| 5 | C1-C2-C3-C4 71°; N6-C7-N8-O9 -60°; C7-C11-C12-O13 136°; C11-C12-O13-C14 -104°; C12-O13-C14-F15 61° | 1.31 |

**CCc1cnnc([Si](C)(C)CCN)c1**

| conformer | shape | energy above the lowest (kcal/mol) |
| --- | --- | --- |
| 1 | C1-C2-C3-C4 98°; N6-C7-Si8-C9 -180°; C7-Si8-C11-C12 -34°; Si8-C11-C12-N13 -54°; C11-C12-N13-H31 -69° | 0.00 |
| 2 | C1-C2-C3-C4 96°; N6-C7-Si8-C9 65°; C7-Si8-C11-C12 157°; Si8-C11-C12-N13 56°; C11-C12-N13-H31 -179° | 0.35 |
| 3 | C1-C2-C3-C4 92°; N6-C7-Si8-C9 48°; C7-Si8-C11-C12 73°; Si8-C11-C12-N13 -71°; C11-C12-N13-H31 -174°; hydrogen bond N13-H···N6 2.19 Å | 0.38 |
| 4 | C1-C2-C3-C4 91°; N6-C7-Si8-C9 -167°; C7-Si8-C11-C12 -73°; Si8-C11-C12-N13 71°; C11-C12-N13-H31 -69°; hydrogen bond N13-H···N6 2.20 Å | 0.41 |
| 5 | C1-C2-C3-C4 -93°; N6-C7-Si8-C9 -66°; C7-Si8-C11-C12 57°; Si8-C11-C12-N13 -178°; C11-C12-N13-H31 59° | 0.97 |

**CCc1cnncc1CCC[C@@H](Oc1nnn[nH]1)c1conn1**

| conformer | shape | energy above the lowest (kcal/mol) |
| --- | --- | --- |
| 1 | C1-C2-C3-C4 4°; C7-C8-C9-C10 94°; C8-C9-C10-C11 -52°; C9-C10-C11-C12 88°; C10-C11-C12-O13 75° | 0.00 |
| 2 | C1-C2-C3-C4 -91°; C7-C8-C9-C10 -94°; C8-C9-C10-C11 -175°; C9-C10-C11-C12 177°; C10-C11-C12-O13 176° | 0.03 |
| 3 | C1-C2-C3-C4 22°; C7-C8-C9-C10 108°; C8-C9-C10-C11 -55°; C9-C10-C11-C12 179°; C10-C11-C12-O13 177° | 0.60 |
| 4 | C1-C2-C3-C4 -89°; C7-C8-C9-C10 -92°; C8-C9-C10-C11 -179°; C9-C10-C11-C12 177°; C10-C11-C12-O13 63° | 0.78 |
| 5 | C1-C2-C3-C4 92°; C7-C8-C9-C10 94°; C8-C9-C10-C11 168°; C9-C10-C11-C12 -75°; C10-C11-C12-O13 77° | 1.02 |

**CCc1cnnn1B(O)O**

| conformer | shape | energy above the lowest (kcal/mol) |
| --- | --- | --- |
| 1 | C1-C2-C3-C4 1°; N6-N7-B8-O9 180°; N7-B8-O9-H17 180°; N7-B8-O10-H18 0°; hydrogen bond O10-H···N6 2.22 Å | 0.00 |
| 2 | C1-C2-C3-C4 100°; N6-N7-B8-O9 -1°; N7-B8-O9-H17 0°; N7-B8-O10-H18 -180°; hydrogen bond O9-H···N6 2.20 Å | 0.04 |